Computed reaction thermochemistry (gas phase, 298.15 K, ±2 kJ/mol)

reaction	type	heat of reaction (kJ/mol)
O=[N+]([O-])CCCBr + methane (C) = bromomethane (CBr) + CCC[N+](=O)[O-]	exchange of groups with methane	13.7
O=[N+]([O-])CCCBr + chlorine (ClCl) = O=[N+]([O-])C(Cl)CCBr + hydrogen chloride (Cl)	chlorination of a saturated carbon	-103.9
NCCOCN + methane (C) = ethylamine (CCN) + COCN	exchange of groups with methane	26.0
NCCOCN + chlorine (ClCl) = NCOC(Cl)CN + hydrogen chloride (Cl)	chlorination of a saturated carbon	-147.4
B(CC1CO1)C1CO1 + water (O) = OCC(O)CBC1CO1	opening of the epoxide with water	-91.9
B(CC1CO1)C1CO1 + chlorine (ClCl) = ClC1(CBC2CO2)CO1 + hydrogen chloride (Cl)	chlorination of a saturated carbon	-131.0